# Conformers, calculated (gas phase, atoms numbered as in the SMILES, hydrogens last, machine-learned potential, ±0.4 kJ/mol)

## CS/C=C\C=N/P(C)C

| conformer | shape | relative energy (kJ/mol) |
| --- | --- | --- |
| 1 | C1-S2-C3-C4 163°; C3-C4-C5-N6 170°; C5-N6-P7-C8 -74° | 0.00 |
| 2 | C1-S2-C3-C4 -180°; C3-C4-C5-N6 -180°; C5-N6-P7-C8 -130° | 4.32 |

## CS/C=C\C=N/c1ccc(F)cc1

| conformer | shape | relative energy (kJ/mol) |
| --- | --- | --- |
| 1 | C1-S2-C3-C4 -166°; C3-C4-C5-N6 -172°; C5-N6-C7-C8 59° | 0.00 |
| 2 | C1-S2-C3-C4 179°; C3-C4-C5-N6 -180°; C5-N6-C7-C8 -91° | 1.56 |

## CS/C=C\C=N\c1ccc(F)cc1

| conformer | shape | relative energy (kJ/mol) |
| --- | --- | --- |
| 1 | C1-S2-C3-C4 165°; C3-C4-C5-N6 178°; C5-N6-C7-C8 144° | 0.00 |
| 2 | C1-S2-C3-C4 179°; C3-C4-C5-N6 -180°; C5-N6-C7-C8 143° | 0.01 |
| 3 | C1-S2-C3-C4 -180°; C3-C4-C5-N6 -180°; C5-N6-C7-C8 -92° | 7.75 |

## CS/C=C\C=N/c1ccc(N)cc1

| conformer | shape | relative energy (kJ/mol) |
| --- | --- | --- |
| 1 | C1-S2-C3-C4 -161°; C3-C4-C5-N6 -171°; C5-N6-C7-C8 -132°; C9-C10-N11-H22 -28° | 0.00 |
| 2 | C1-S2-C3-C4 162°; C3-C4-C5-N6 171°; C5-N6-C7-C8 -53°; C9-C10-N11-H22 28° | 0.65 |
| 3 | C1-S2-C3-C4 -180°; C3-C4-C5-N6 180°; C5-N6-C7-C8 -92°; C9-C10-N11-H22 -155° | 3.00 |

## CS/C=C\C=N\c1ccc(N)cc1

| conformer | shape | relative energy (kJ/mol) |
| --- | --- | --- |
| 1 | C1-S2-C3-C4 -167°; C3-C4-C5-N6 -177°; C5-N6-C7-C8 147°; C9-C10-N11-H22 28° | 0.00 |
| 2 | C1-S2-C3-C4 166°; C3-C4-C5-N6 179°; C5-N6-C7-C8 -34°; C9-C10-N11-H22 -26° | 0.02 |
| 3 | C1-S2-C3-C4 -178°; C3-C4-C5-N6 179°; C5-N6-C7-C8 -149°; C9-C10-N11-H22 -27° | 0.08 |
| 4 | C1-S2-C3-C4 -180°; C3-C4-C5-N6 -180°; C5-N6-C7-C8 91°; C9-C10-N11-H22 154° | 10.23 |

## CS/N=C/C=C\C(=O)O

| conformer | shape | relative energy (kJ/mol) |
| --- | --- | --- |
| 1 | C1-S2-N3-C4 -180°; N3-C4-C5-C6 -180°; C5-C6-C7-O8 1°; C6-C7-O9-H16 -180° | 0.00 |
| 2 | C1-S2-N3-C4 -180°; N3-C4-C5-C6 -179°; C5-C6-C7-O8 179°; C6-C7-O9-H16 -180° | 5.83 |
| 3 | C1-S2-N3-C4 -179°; N3-C4-C5-C6 0°; C5-C6-C7-O8 -179°; C6-C7-O9-H16 0°; hydrogen bond O9-H···N3 1.68 Å | 14.89 |
| 4 | C1-S2-N3-C4 -180°; N3-C4-C5-C6 180°; C5-C6-C7-O8 0°; C6-C7-O9-H16 0° | 22.61 |